# Computed geometry and vibrations (gas phase, Å, at the energy minimum)

## O=C(O)[C@]12CNC[C@]1(NC[C@H]1CCC[C@@H]3CNCC[C@@H]31)CCCO2, C18H31N3O3

Vibrational wavenumbers, cm⁻¹: 17, 31, 49, 64, 92, 110, 131, 154, 163, 174, 181, 201, 236, 249, 271, 291, 302, 307, 334, 352, 353, 374, 378, 388, 422, 427, 453, 459, 493, 521, 522, 556, 575, 590, 630, 633, 644, 660, 674, 726, 762, 769, 786, 795, 810, 830, 848, 855, 863, 865, 894, 900, 900, 904, 932, 934, 947, 960, 988, 996, 1013, 1021, 1033, 1037, 1062, 1069, 1077, 1080, 1090, 1100, 1111, 1121, 1142, 1148, 1152, 1156, 1162, 1175, 1182, 1185, 1194, 1210, 1220, 1235, 1238, 1251, 1260, 1266, 1286, 1289, 1296, 1305, 1310, 1320, 1325, 1332, 1347, 1351, 1358, 1364, 1370, 1377, 1378, 1383, 1385, 1390, 1393, 1397, 1404, 1407, 1414, 1421, 1467, 1480, 1484, 1485, 1491, 1491, 1496, 1498, 1503, 1505, 1507, 1511, 1520, 1523, 1527, 1797, 2964, 2979, 3005, 3015, 3018, 3018, 3020, 3022, 3024, 3025, 3038, 3044, 3054, 3058, 3061, 3068, 3069, 3071, 3072, 3077, 3078, 3086, 3087, 3105, 3116, 3119, 3131, 3514, 3540, 3558, 3764
Zero-point energy: 1300.3 kJ/mol
Entropy at 298.15 K (vibrations below 60 cm^-1 counted as 60): 620.0 J/(mol K)
Rotational constants (GHz): 0.609, 0.115, 0.109

55
O=C(O)[C@]12CNC[C@]1(NC[C@H]1CCC[C@@H]3CNCC[C@@H]31)CCCO2 C18H31N3O3
O -3.822 3.711 0.864
C -3.743 3.185 -0.217
O -4.434 3.635 -1.282
C -2.977 1.902 -0.556
C -3.962 0.759 -0.273
N -3.922 0.616 1.188
C -2.638 1.174 1.694
C -1.852 1.557 0.442
N -1.250 0.317 -0.077
C -0.008 -0.090 0.559
C 0.388 -1.506 0.140
C 0.582 -1.636 -1.374
C 1.831 -0.909 -1.865
C 3.070 -1.420 -1.136
C 2.924 -1.278 0.378
C 4.145 -1.814 1.132
N 4.281 -3.265 1.136
C 3.068 -3.907 1.630
C 1.805 -3.483 0.886
C 1.646 -1.961 0.897
C -0.868 2.724 0.476
C -0.372 2.944 -0.961
C -1.516 3.035 -1.969
O -2.469 1.965 -1.865
H -4.938 4.395 -0.963
H -4.974 0.972 -0.615
H -3.597 -0.137 -0.768
H -4.680 1.147 1.590
H -2.818 2.037 2.331
H -2.100 0.418 2.264
H -1.119 0.413 -1.075
H 0.819 0.605 0.361
H -0.158 -0.087 1.641
H -0.442 -2.156 0.432
H -0.307 -1.280 -1.898
H 0.671 -2.694 -1.631
H 1.732 0.168 -1.695
H 1.941 -1.045 -2.942
H 3.227 -2.469 -1.404
H 3.959 -0.877 -1.465
H 2.856 -0.207 0.598
H 5.058 -1.381 0.720
H 4.081 -1.496 2.177
H 4.478 -3.592 0.198
H 3.203 -4.987 1.581
H 2.970 -3.642 2.687
H 1.855 -3.857 -0.140
H 0.926 -3.942 1.347
H 1.527 -1.667 1.948
H -1.369 3.615 0.852
H -0.027 2.521 1.140
H 0.206 3.867 -1.028
H 0.297 2.130 -1.246
H -2.043 3.987 -1.852
H -1.140 2.985 -2.988

## O=C(O)[C@]12CNC[C@]1(NC[C@@H]1CCC[C@H]3CNCC[C@@H]31)CCCO2, C18H31N3O3

Vibrational wavenumbers, cm⁻¹: 8, 25, 47, 68, 93, 114, 120, 143, 165, 191, 223, 240, 273, 280, 303, 312, 319, 333, 339, 366, 368, 375, 377, 390, 410, 419, 429, 455, 468, 494, 518, 536, 550, 565, 596, 621, 647, 661, 704, 715, 744, 782, 818, 821, 844, 850, 852, 862, 875, 882, 899, 907, 911, 926, 929, 946, 964, 972, 984, 996, 1014, 1032, 1042, 1051, 1060, 1077, 1081, 1087, 1099, 1106, 1125, 1129, 1139, 1143, 1151, 1165, 1180, 1187, 1192, 1199, 1201, 1208, 1213, 1224, 1233, 1249, 1259, 1271, 1276, 1283, 1292, 1298, 1308, 1319, 1321, 1329, 1338, 1342, 1355, 1371, 1373, 1378, 1380, 1384, 1388, 1390, 1397, 1407, 1417, 1419, 1425, 1430, 1473, 1484, 1488, 1490, 1492, 1493, 1502, 1502, 1503, 1505, 1512, 1519, 1535, 1538, 1549, 1815, 2919, 2929, 2957, 2962, 3002, 3012, 3012, 3019, 3026, 3045, 3046, 3054, 3058, 3060, 3066, 3068, 3073, 3076, 3080, 3089, 3092, 3101, 3102, 3111, 3123, 3128, 3161, 3281, 3534, 3553, 3581
Zero-point energy: 1300.8 kJ/mol
Entropy at 298.15 K (vibrations below 60 cm^-1 counted as 60): 612.4 J/(mol K)
Rotational constants (GHz): 0.452, 0.144, 0.138

55
O=C(O)[C@]12CNC[C@]1(NC[C@@H]1CCC[C@H]3CNCC[C@@H]31)CCCO2 C18H31N3O3
O 3.159 2.541 3.645
C 2.522 2.708 2.640
O 1.885 3.866 2.433
C 2.409 1.636 1.513
C 2.352 2.353 0.170
N 0.964 2.877 0.192
C 0.107 1.997 1.039
C 1.036 0.885 1.479
N 1.059 -0.207 0.496
C 0.672 -0.067 -0.903
C 0.117 -1.392 -1.449
C 0.349 -1.499 -2.959
C -0.516 -0.515 -3.741
C -1.991 -0.737 -3.432
C -2.271 -0.652 -1.936
C -3.735 -0.936 -1.632
N -3.979 -0.834 -0.200
C -3.221 -1.845 0.529
C -1.736 -1.585 0.335
C -1.375 -1.617 -1.148
C 0.841 0.256 2.851
C 1.997 -0.729 3.073
C 3.380 -0.133 2.785
O 3.445 0.699 1.601
H 1.445 3.853 1.549
H 2.549 1.641 -0.629
H 3.060 3.177 0.094
H 0.590 3.022 -0.732
H -0.770 1.637 0.506
H -0.246 2.556 1.906
H 1.956 -0.668 0.545
H 1.512 0.234 -1.544
H -0.081 0.710 -1.007
H 0.682 -2.191 -0.958
H 0.104 -2.515 -3.282
H 1.406 -1.341 -3.183
H -0.239 0.511 -3.480
H -0.333 -0.623 -4.811
H -2.610 -0.014 -3.968
H -2.284 -1.731 -3.788
H -2.071 0.371 -1.596
H -3.982 -1.938 -2.023
H -4.368 -0.214 -2.150
H -4.966 -0.940 -0.011
H -3.484 -1.784 1.585
H -3.458 -2.863 0.182
H -1.145 -2.325 0.879
H -1.496 -0.611 0.761
H -1.614 -2.625 -1.516
H 0.842 1.030 3.622
H -0.112 -0.273 2.895
H 2.001 -1.077 4.106
H 1.825 -1.604 2.447
H 3.724 0.451 3.631
H 4.096 -0.928 2.587

## O=C(O)[C@]12CNCC[C@H]1CCO2, C8H13NO3

Vibrational wavenumbers, cm⁻¹: 55, 95, 146, 163, 197, 250, 331, 349, 370, 390, 421, 495, 535, 594, 645, 701, 736, 758, 773, 828, 850, 873, 907, 924, 957, 993, 1016, 1026, 1061, 1070, 1083, 1113, 1167, 1183, 1200, 1210, 1230, 1242, 1280, 1282, 1312, 1346, 1349, 1371, 1384, 1390, 1396, 1406, 1423, 1483, 1487, 1497, 1508, 1519, 1537, 1825, 3021, 3030, 3038, 3041, 3043, 3070, 3084, 3098, 3099, 3111, 3127, 3512, 3643
Zero-point energy: 566.2 kJ/mol
Entropy at 298.15 K (vibrations below 60 cm^-1 counted as 60): 414.9 J/(mol K)
Rotational constants (GHz): 1.215, 1.069, 0.748

25
O=C(O)[C@]12CNCC[C@H]1CCO2 C8H13NO3
O 0.877 -1.317 2.282
C 0.972 -1.578 1.111
O 1.371 -2.775 0.673
C 0.634 -0.574 0.021
C 1.430 0.728 0.231
N 0.931 1.582 1.291
C -0.469 1.922 1.065
C -1.377 0.699 0.975
C -0.883 -0.323 -0.043
C -1.055 0.033 -1.518
C -0.094 -0.936 -2.189
O 0.979 -1.141 -1.249
H 1.398 -2.703 -0.296
H 1.391 1.283 -0.709
H 2.475 0.484 0.417
H 1.017 1.088 2.172
H -0.803 2.571 1.873
H -0.520 2.511 0.145
H -2.399 0.996 0.726
H -1.408 0.222 1.956
H -1.389 -1.277 0.131
H -2.080 -0.102 -1.859
H -0.763 1.065 -1.708
H 0.337 -0.561 -3.114
H -0.573 -1.896 -2.384

## O=C(O)[C@]12COCCC[C@@H]1[C@H](CCCC1CCCCC1)CCS2, C19H32O3S

Vibrational wavenumbers, cm⁻¹: 18, 23, 38, 56, 64, 89, 99, 118, 151, 173, 181, 193, 217, 228, 244, 258, 274, 284, 305, 314, 323, 344, 359, 384, 396, 408, 414, 434, 451, 469, 477, 524, 529, 559, 599, 610, 627, 665, 700, 719, 725, 774, 790, 797, 806, 834, 843, 848, 869, 885, 889, 903, 906, 924, 939, 947, 955, 960, 980, 1007, 1024, 1026, 1055, 1060, 1063, 1076, 1084, 1097, 1103, 1106, 1112, 1113, 1122, 1134, 1138, 1158, 1173, 1177, 1196, 1197, 1223, 1233, 1245, 1250, 1274, 1282, 1299, 1300, 1305, 1312, 1318, 1325, 1335, 1337, 1351, 1355, 1358, 1365, 1372, 1376, 1384, 1387, 1388, 1391, 1393, 1397, 1404, 1408, 1412, 1417, 1423, 1428, 1478, 1480, 1485, 1486, 1488, 1488, 1495, 1498, 1500, 1502, 1506, 1512, 1516, 1519, 1775, 2995, 3002, 3011, 3014, 3015, 3016, 3018, 3024, 3024, 3028, 3029, 3031, 3032, 3036, 3037, 3041, 3055, 3061, 3063, 3068, 3070, 3070, 3072, 3073, 3073, 3082, 3085, 3087, 3096, 3100, 3117, 3752
Zero-point energy: 1298.9 kJ/mol
Entropy at 298.15 K (vibrations below 60 cm^-1 counted as 60): 642.4 J/(mol K)
Rotational constants (GHz): 0.423, 0.128, 0.117

55
O=C(O)[C@]12COCCC[C@@H]1[C@H](CCCC1CCCCC1)CCS2 C19H32O3S
O -1.060 2.797 -0.189
C 0.102 2.935 0.107
O 0.473 3.193 1.373
C 1.240 2.864 -0.913
C 0.867 3.899 -2.015
O 1.372 3.599 -3.290
C 0.451 2.899 -4.119
C 0.425 1.401 -3.872
C 0.206 1.019 -2.411
C 1.395 1.451 -1.534
C 1.814 0.354 -0.540
C 0.747 -0.005 0.499
C 0.868 -1.443 0.991
C -0.121 -1.797 2.098
C -1.595 -1.551 1.758
C -2.041 -2.230 0.459
C -2.080 -3.750 0.587
C -3.001 -4.170 1.729
C -2.583 -3.518 3.043
C -2.506 -1.998 2.906
C 3.179 0.660 0.083
C 3.241 1.992 0.814
S 2.848 3.396 -0.253
H -0.350 3.219 1.879
H 1.274 4.870 -1.726
H -0.222 3.976 -2.055
H -0.550 3.321 -3.974
H 0.760 3.105 -5.142
H 1.369 0.969 -4.214
H -0.366 0.976 -4.496
H 0.110 -0.067 -2.349
H -0.732 1.435 -2.042
H 2.249 1.583 -2.204
H 1.952 -0.537 -1.164
H 0.807 0.670 1.357
H -0.244 0.140 0.064
H 0.735 -2.119 0.142
H 1.882 -1.620 1.361
H 0.119 -1.210 2.991
H 0.029 -2.843 2.376
H -1.728 -0.472 1.633
H -3.047 -1.875 0.215
H -1.399 -1.932 -0.371
H -2.416 -4.194 -0.352
H -1.072 -4.135 0.771
H -3.012 -5.257 1.831
H -4.023 -3.863 1.488
H -3.287 -3.781 3.835
H -1.612 -3.915 3.350
H -2.166 -1.552 3.844
H -3.514 -1.615 2.721
H 3.447 -0.135 0.784
H 3.933 0.661 -0.707
H 2.581 2.012 1.680
H 4.254 2.187 1.165

## O=C(O)[C@]12CSC[C@H]1S[C@H]1NCN(B(O)O)[C@H]12, C8H13BN2O4S2

Vibrational wavenumbers, cm⁻¹: 24, 41, 68, 74, 89, 116, 127, 164, 197, 229, 266, 301, 311, 354, 365, 405, 421, 434, 478, 496, 521, 540, 582, 606, 631, 648, 664, 695, 718, 738, 758, 763, 792, 810, 840, 874, 898, 942, 957, 981, 997, 1021, 1029, 1041, 1078, 1095, 1116, 1136, 1142, 1158, 1187, 1194, 1222, 1235, 1255, 1265, 1267, 1276, 1312, 1329, 1350, 1372, 1393, 1410, 1418, 1467, 1476, 1498, 1498, 1531, 1795, 3047, 3070, 3076, 3093, 3101, 3106, 3109, 3123, 3169, 3520, 3768, 3885, 3908
Zero-point energy: 612.8 kJ/mol
Entropy at 298.15 K (vibrations below 60 cm^-1 counted as 60): 531.1 J/(mol K)
Rotational constants (GHz): 0.548, 0.372, 0.289

30
O=C(O)[C@]12CSC[C@H]1S[C@H]1NCN(B(O)O)[C@H]12 C8H13BN2O4S2
O -1.575 -1.850 1.972
C -1.456 -1.455 0.840
O -2.494 -1.349 -0.003
C -0.143 -0.971 0.246
C -0.066 -1.232 -1.256
S 0.247 -3.009 -1.421
C 1.098 -3.141 0.190
C 1.013 -1.774 0.865
S 2.484 -0.763 0.557
C 1.580 0.746 1.012
N 2.037 1.890 0.243
C 1.138 1.940 -0.901
N -0.160 1.494 -0.404
B -1.388 2.187 -0.553
O -2.414 1.870 0.295
O -1.604 3.165 -1.496
C 0.073 0.519 0.647
H -3.272 -1.630 0.495
H 0.752 -0.672 -1.698
H -0.994 -0.990 -1.763
H 2.130 -3.454 0.048
H 0.584 -3.890 0.789
H 0.863 -1.885 1.937
H 1.709 0.935 2.075
H 1.905 2.724 0.803
H 1.091 2.950 -1.305
H 1.524 1.269 -1.669
H -3.209 2.359 0.077
H -0.896 3.273 -2.128
H -0.559 0.745 1.506

## O=C(O)[C@]12CSC[C@H]1S[C@H]1NCN(B(O)O)[C@@H]12, C8H13BN2O4S2

Vibrational wavenumbers, cm⁻¹: 26, 49, 60, 95, 113, 142, 162, 174, 199, 216, 225, 315, 323, 337, 367, 394, 403, 407, 417, 436, 479, 488, 546, 600, 611, 628, 652, 656, 742, 757, 762, 786, 817, 846, 856, 894, 920, 929, 981, 999, 1013, 1027, 1055, 1062, 1083, 1096, 1105, 1153, 1158, 1174, 1180, 1201, 1211, 1235, 1240, 1251, 1281, 1301, 1348, 1349, 1370, 1378, 1389, 1409, 1422, 1464, 1477, 1486, 1520, 1542, 1800, 2956, 3027, 3057, 3067, 3080, 3090, 3115, 3130, 3180, 3480, 3765, 3880, 3905
Zero-point energy: 612.0 kJ/mol
Entropy at 298.15 K (vibrations below 60 cm^-1 counted as 60): 528.8 J/(mol K)
Rotational constants (GHz): 0.554, 0.376, 0.284

30
O=C(O)[C@]12CSC[C@H]1S[C@H]1NCN(B(O)O)[C@@H]12 C8H13BN2O4S2
O -0.149 -0.272 2.339
C -1.000 -0.496 1.517
O -2.283 -0.708 1.856
C -0.763 -0.635 0.024
C -2.001 -0.243 -0.810
S -2.853 -1.759 -1.310
C -1.255 -2.561 -1.528
C -0.454 -2.162 -0.292
S 1.358 -2.422 -0.541
C 1.699 -0.761 0.058
N 2.844 -0.003 -0.421
C 2.429 1.365 -0.079
N 0.943 1.391 -0.066
B 0.177 2.425 0.508
O -1.188 2.281 0.591
O 0.723 3.596 0.981
C 0.519 0.055 -0.431
H -2.317 -0.636 2.818
H -1.676 0.295 -1.700
H -2.685 0.390 -0.257
H -0.767 -2.201 -2.434
H -1.386 -3.638 -1.600
H -0.776 -2.775 0.547
H 1.724 -0.759 1.145
H 2.878 -0.089 -1.433
H 2.846 2.063 -0.806
H 2.807 1.612 0.915
H -1.585 3.050 1.002
H 1.676 3.643 0.932
H 0.512 -0.047 -1.525